Reaction enthalpies from bond strengths (calculated, isolated molecules, 298.15 K, bond dissociation enthalpies in kJ/mol, ±3 kJ/mol)

COC(=O)c1ccc(CC(C)=O)cc1 + hydrogen bromide (Br) → CC(=O)Cc1ccc(Br)cc1 + methyl formate (COC=O); broken C-C in COC(=O)c1ccc(CC(C)=O)cc1 452, Br-H in hydrogen bromide (Br) 365; formed C-Br in CC(=O)Cc1ccc(Br)cc1 344, C-H in methyl formate (COC=O) 416; ΔH 817 - 760 = 57 kJ/mol